Tautomeric equilibria, computed (gas phase, 298.15 K, machine-learned potential, ±2 kJ/mol)

{"tautomer_a": "N=C(O)c1nccc(CN)n1", "tautomer_b": "NCc1ccnc(C(N)=O)n1", "delta_h_a_to_b_kj_per_mol": -43.9, "delta_g_a_to_b_kj_per_mol": -46.8, "b_at_equilibrium": ">99"}
{"tautomer_a": "C=C(O)C1=C(C)CC=N1", "tautomer_b": "CC(=O)c1[nH]ccc1C", "delta_h_a_to_b_kj_per_mol": -120.0, "delta_g_a_to_b_kj_per_mol": -122.1, "b_at_equilibrium": ">99"}
{"tautomer_a": "CC(=O)C1=C(C)CC=N1", "tautomer_b": "CC(=O)c1[nH]ccc1C", "delta_h_a_to_b_kj_per_mol": -76.6, "delta_g_a_to_b_kj_per_mol": -74.2, "b_at_equilibrium": ">99"}
{"tautomer_a": "C=C(O)c1[nH]ccc1C", "tautomer_b": "CC(=O)c1[nH]ccc1C", "delta_h_a_to_b_kj_per_mol": -62.9, "delta_g_a_to_b_kj_per_mol": -65.1, "b_at_equilibrium": ">99"}
{"tautomer_a": "COc1ccc2c(c1)N=CC2[N+](=O)[O-]", "tautomer_b": "COc1ccc2c([N+](=O)[O-])c[nH]c2c1", "delta_h_a_to_b_kj_per_mol": -61.0, "delta_g_a_to_b_kj_per_mol": -59.7, "b_at_equilibrium": ">99"}
{"tautomer_a": "COc1ccc2c(c1)N=CC2=[N+]([O-])O", "tautomer_b": "COc1ccc2c([N+](=O)[O-])c[nH]c2c1", "delta_h_a_to_b_kj_per_mol": -65.1, "delta_g_a_to_b_kj_per_mol": -64.4, "b_at_equilibrium": ">99"}
{"tautomer_a": "N=C(O)c1cc2c(o1)CC(=O)C=C2", "tautomer_b": "NC(=O)c1cc2ccc(O)cc2o1", "delta_h_a_to_b_kj_per_mol": -107.1, "delta_g_a_to_b_kj_per_mol": -107.3, "b_at_equilibrium": ">99"}
{"tautomer_a": "NC(O)=c1cc2c(o1)=CC(=O)C=C2", "tautomer_b": "NC(=O)c1cc2ccc(O)cc2o1", "delta_h_a_to_b_kj_per_mol": -138.2, "delta_g_a_to_b_kj_per_mol": -138.8, "b_at_equilibrium": ">99"}
{"tautomer_a": "NC(=O)c1cc2c(o1)CC(=O)C=C2", "tautomer_b": "NC(=O)c1cc2ccc(O)cc2o1", "delta_h_a_to_b_kj_per_mol": -57.8, "delta_g_a_to_b_kj_per_mol": -55.0, "b_at_equilibrium": ">99"}
{"tautomer_a": "NC(=O)C1C=C2C=CC(=O)C=C2O1", "tautomer_b": "NC(=O)c1cc2ccc(O)cc2o1", "delta_h_a_to_b_kj_per_mol": -76.0, "delta_g_a_to_b_kj_per_mol": -76.5, "b_at_equilibrium": ">99"}
{"tautomer_a": "C#CCOCOC(=C)O", "tautomer_b": "C#CCOCOC(C)=O", "delta_h_a_to_b_kj_per_mol": -102.2, "delta_g_a_to_b_kj_per_mol": -103.5, "b_at_equilibrium": ">99"}
{"tautomer_a": "CC(C)=c1ccc(=CO)cc1", "tautomer_b": "CC(C)c1ccc(C=O)cc1", "delta_h_a_to_b_kj_per_mol": -113.4, "delta_g_a_to_b_kj_per_mol": -109.1, "b_at_equilibrium": ">99"}
{"tautomer_a": "CC(C)=C1C=CC(C=O)C=C1", "tautomer_b": "CC(C)c1ccc(C=O)cc1", "delta_h_a_to_b_kj_per_mol": -127.8, "delta_g_a_to_b_kj_per_mol": -121.9, "b_at_equilibrium": ">99"}
{"tautomer_a": "C=C(O)Oc1cc(Cl)cc(Cc2ccccc2)c1", "tautomer_b": "CC(=O)Oc1cc(Cl)cc(Cc2ccccc2)c1", "delta_h_a_to_b_kj_per_mol": -102.8, "delta_g_a_to_b_kj_per_mol": -104.7, "b_at_equilibrium": ">99"}
{"tautomer_a": "C1=CNC(=CC2CCCCNC2)C=N1", "tautomer_b": "c1cnc(CC2CCCCNC2)cn1", "delta_h_a_to_b_kj_per_mol": -83.9, "delta_g_a_to_b_kj_per_mol": -81.7, "b_at_equilibrium": ">99"}